Calculated conformers (isolated molecules, atoms numbered as in the SMILES, hydrogens last, from a machine-learned potential, ±0.1 kcal/mol):

CS[C@H]1C[C@H](OC(F)(F)F)CS1:

conformer	shape	relative energy (kcal/mol)
1	C1-S2-C3-C4 -60°; C4-C5-O6-C7 145°; C5-O6-C7-F8 -64°	0.00
2	C1-S2-C3-C4 -60°; C4-C5-O6-C7 102°; C5-O6-C7-F8 -57°	0.14
3	C1-S2-C3-C4 74°; C4-C5-O6-C7 98°; C5-O6-C7-F8 -177°	0.45
4	C1-S2-C3-C4 178°; C4-C5-O6-C7 145°; C5-O6-C7-F8 -64°	0.52
5	C1-S2-C3-C4 178°; C4-C5-O6-C7 102°; C5-O6-C7-F8 -57°	0.66

CS[C@H]1C[C@@H](OC(F)(F)F)CS1:

conformer	shape	relative energy (kcal/mol)
1	C1-S2-C3-C4 -62°; C4-C5-O6-C7 -150°; C5-O6-C7-F8 -58°	0.00
2	C1-S2-C3-C4 -60°; C4-C5-O6-C7 -102°; C5-O6-C7-F8 56°	0.09
3	C1-S2-C3-C4 177°; C4-C5-O6-C7 -149°; C5-O6-C7-F8 -176°	0.28
4	C1-S2-C3-C4 177°; C4-C5-O6-C7 -101°; C5-O6-C7-F8 56°	0.54